# Computed geometry (isolated molecules, Å, at the energy minimum)

31
C11H16O3S
S -3.445 -1.343 -0.446
C -1.098 -0.121 0.181
H 4.731 1.310 -0.242
H -0.935 -0.134 -0.886
H 3.540 0.720 0.921
H 0.269 0.866 3.112
H -1.988 -3.168 -0.777
C 2.681 1.626 -0.851
O -4.758 -1.226 0.115
C -1.657 -0.077 2.918
O -3.158 -0.827 -1.753
H 2.226 2.358 -2.849
O 1.007 0.965 0.709
H -3.544 -0.999 2.387
C -2.594 -0.620 2.040
C -0.179 0.423 1.072
H -1.866 -0.045 3.977
H -3.699 -3.535 -1.143
H 0.555 1.549 -1.219
H 3.949 2.236 -2.493
H 3.016 0.779 -2.815
H 3.840 -0.176 -0.571
C -3.016 -3.058 -0.444
H 2.630 2.623 -0.407
C -0.462 0.436 2.442
H -3.153 -3.456 0.557
C 1.320 0.984 -0.679
C -2.291 -0.634 0.688
H 1.335 -0.040 -1.067
C 3.762 0.824 -0.139
C 2.982 1.761 -2.339

Structure: CC(C)COc1cccc(S(C)(=O)=O)c1